Calculated acidities (gas phase, 298.15 K, machine-learned potential, ±1.9 kJ/mol)

**Cc1ccccc1CN**

ion formed,atom,deprotonation enthalpy (kJ/mol)
Cc1ccccc1C[NH-],N,1629

**NCc1cscc1N**

ion formed,atom,deprotonation enthalpy (kJ/mol)
[NH-]c1cscc1CN,N,1527
[NH-]Cc1cscc1N,N,1597

**CC(=O)NC(C)CS**

ion formed,atom,deprotonation enthalpy (kJ/mol)
CC(=O)NC(C)C[S-],S,1426
CC(=O)[N-]C(C)CS,N,1474
[CH2-]C(=O)NC(C)CS,C,1549

**C=CCNCS**

ion formed,atom,deprotonation enthalpy (kJ/mol)
C=CCNC[S-],S,1466

**OC1CCc2onnc21**

ion formed,atom,deprotonation enthalpy (kJ/mol)
[O-]C1CCc2onnc21,O,1515

**C=COCC=CCO**

ion formed,atom,deprotonation enthalpy (kJ/mol)
C=COCC=CC[O-],O,1532

**O=CCNC(=O)CCO**

ion formed,atom,deprotonation enthalpy (kJ/mol)
O=C[CH-]NC(=O)CCO,C,1442
O=CC[N-]C(=O)CCO,N,1453
O=CCNC(=O)[CH-]CO,C,1530

**CC(N)C(=O)OCCN**

ion formed,atom,deprotonation enthalpy (kJ/mol)
C[C-](N)C(=O)OCCN,C,1543
CC([NH-])C(=O)OCCN,N,1598
CC(N)C(=O)OCC[NH-],N,1625

**OOC=CCC1CC1**

ion formed,atom,deprotonation enthalpy (kJ/mol)
[O-]OC=CCC1CC1,O,1502